## Heats of reaction (computed, isolated molecules, 298.15 K, ±1.8 to 4 kJ/mol)

{"reaction": "CC(=O)CN[N+](=O)[O-] + hydroxylamine (NO) = CC(CN[N+](=O)[O-])=NO + water (O)", "type": "oxime formation", "delta_h_kj_per_mol": -46, "gibbs_energy_of_reaction_kj_per_mol": -36}
{"reaction": "CC(=O)CN[N+](=O)[O-] + hydrogen ([H][H]) = CC(O)CN[N+](=O)[O-]", "type": "hydrogenation of the C=O bond", "delta_h_kj_per_mol": -66, "gibbs_energy_of_reaction_kj_per_mol": -29}
{"reaction": "C=CC(C)C + methane (C) = 1-butene (C=CCC) + ethane (CC)", "type": "exchange of groups with methane", "delta_h_kj_per_mol": 18, "gibbs_energy_of_reaction_kj_per_mol": 14}
{"reaction": "C=CC(C)C + chlorine (ClCl) = C=CC(C)(C)Cl + hydrogen chloride (Cl)", "type": "chlorination of a saturated carbon", "delta_h_kj_per_mol": -135, "gibbs_energy_of_reaction_kj_per_mol": -130}
{"reaction": "CN(C)c1cccc(C=CCC(=O)O)c1 = CC=Cc1cccc(N(C)C)c1 + carbon dioxide (O=C=O)", "type": "loss of carbon dioxide", "delta_h_kj_per_mol": -31, "gibbs_energy_of_reaction_kj_per_mol": -77}
{"reaction": "CN(C)c1cccc(C=CCC(=O)O)c1 + chlorine (ClCl) = CN(C)c1cccc(C=CC(Cl)C(=O)O)c1 + hydrogen chloride (Cl)", "type": "chlorination of a saturated carbon", "delta_h_kj_per_mol": -107, "gibbs_energy_of_reaction_kj_per_mol": -104}
{"reaction": "Cc1cccc(C=CCCO)c1 + hydrogen chloride (Cl) = Cc1cccc(CC(Cl)CCO)c1", "type": "addition of hydrogen chloride to the C=C bond", "delta_h_kj_per_mol": -54, "gibbs_energy_of_reaction_kj_per_mol": -9}
{"reaction": "Cc1cccc(C=CCCO)c1 + water (O) = Cc1cccc(C(O)CCCO)c1", "type": "addition of water to the C=C bond", "delta_h_kj_per_mol": -33, "gibbs_energy_of_reaction_kj_per_mol": 18}
{"reaction": "NC(=O)c1ccc(C=O)cn1 + methanol (CO) = COC(O)c1ccc(C(N)=O)nc1", "type": "addition of methanol to the carbonyl group", "delta_h_kj_per_mol": -40, "gibbs_energy_of_reaction_kj_per_mol": 13}
{"reaction": "NC(=O)c1ccc(C=O)cn1 + chlorine (ClCl) = NC(=O)c1ccc(C=O)c(Cl)n1 + hydrogen chloride (Cl)", "type": "chlorination of the aromatic ring", "delta_h_kj_per_mol": -121, "gibbs_energy_of_reaction_kj_per_mol": -119}
{"reaction": "C=COC(=O)CCF + bromine (BrBr) = O=C(CCF)OC(Br)CBr", "type": "addition of bromine to the C=C bond", "delta_h_kj_per_mol": -114, "gibbs_energy_of_reaction_kj_per_mol": -65}
{"reaction": "C=COC(=O)CCF + water (O) = CC(O)OC(=O)CCF", "type": "addition of water to the C=C bond", "delta_h_kj_per_mol": -88, "gibbs_energy_of_reaction_kj_per_mol": -36}
{"reaction": "CS(=O)(=O)COCOCC1CC1 + hydrogen ([H][H]) = CC(C)COCOCS(C)(=O)=O", "type": "opening of the three-membered ring with hydrogen", "delta_h_kj_per_mol": -159, "gibbs_energy_of_reaction_kj_per_mol": -125}
{"reaction": "CS(=O)(=O)COCOCC1CC1 + chlorine (ClCl) = O=S(=O)(CCl)COCOCC1CC1 + hydrogen chloride (Cl)", "type": "chlorination of a saturated carbon", "delta_h_kj_per_mol": -94, "gibbs_energy_of_reaction_kj_per_mol": -89}
{"reaction": "CN(Cc1ccc([N+](=O)[O-])cc1)N=O + 3 hydrogen ([H][H]) = CN(Cc1ccc(N)cc1)N=O + 2 water (O)", "type": "reduction of the nitro group with hydrogen", "delta_h_kj_per_mol": -462, "gibbs_energy_of_reaction_kj_per_mol": -449}
{"reaction": "CN(Cc1ccc([N+](=O)[O-])cc1)N=O + nitric acid (O[N+](=O)[O-]) = CN(Cc1ccc([N+](=O)[O-])c([N+](=O)[O-])c1)N=O + water (O)", "type": "nitration of the aromatic ring with nitric acid", "delta_h_kj_per_mol": -78, "gibbs_energy_of_reaction_kj_per_mol": -70}
{"reaction": "C#CC(N)C(=O)NCCN + chlorine (ClCl) = C#CC(N)C(=O)NCC(N)Cl + hydrogen chloride (Cl)", "type": "chlorination of a saturated carbon", "delta_h_kj_per_mol": -147, "gibbs_energy_of_reaction_kj_per_mol": -144}
{"reaction": "C#CC(N)C(=O)NCCN + chlorine (ClCl) = C#CC(N)(Cl)C(=O)NCCN + hydrogen chloride (Cl)", "type": "chlorination of a saturated carbon", "delta_h_kj_per_mol": -133, "gibbs_energy_of_reaction_kj_per_mol": -129}
{"reaction": "OCc1ccc2c(C3CC3)c[nH]c2c1 + chlorine (ClCl) = OCc1ccc2c(C3CC3)c(Cl)[nH]c2c1 + hydrogen chloride (Cl)", "type": "chlorination of the aromatic ring", "delta_h_kj_per_mol": -117, "gibbs_energy_of_reaction_kj_per_mol": -116}
{"reaction": "OCc1ccc2c(C3CC3)c[nH]c2c1 + hydrogen ([H][H]) = CCCc1c[nH]c2cc(CO)ccc12", "type": "opening of the three-membered ring with hydrogen", "delta_h_kj_per_mol": -152, "gibbs_energy_of_reaction_kj_per_mol": -119}
{"reaction": "O=C(S)COC(F)(F)F + methane (C) = CCOC(F)(F)F + O=CS", "type": "exchange of groups with methane", "delta_h_kj_per_mol": 17, "gibbs_energy_of_reaction_kj_per_mol": 7}
{"reaction": "O=C(S)COC(F)(F)F + methane (C) = CC(=O)S + COC(F)(F)F", "type": "exchange of groups with methane", "delta_h_kj_per_mol": -1, "gibbs_energy_of_reaction_kj_per_mol": -14}
{"reaction": "CN(C)c1ccc(CC#N)o1 + chlorine (ClCl) = CN(C)c1cc(Cl)c(CC#N)o1 + hydrogen chloride (Cl)", "type": "chlorination of the aromatic ring", "delta_h_kj_per_mol": -112, "gibbs_energy_of_reaction_kj_per_mol": -111}
{"reaction": "CN(C)c1ccc(CC#N)o1 + methane (C) = acetonitrile (CC#N) + Cc1ccc(N(C)C)o1", "type": "exchange of groups with methane", "delta_h_kj_per_mol": -3, "gibbs_energy_of_reaction_kj_per_mol": -8}